**Computed proton affinities (isolated molecules, 298.15 K, ±0.02 eV)**

**NC(=O)c1nc(O)cs1**

| ion formed | atom | proton affinity (eV) |
| --- | --- | --- |
| NC(=O)c1[nH+]c(O)cs1 | N | 9.095 |
| NC(=[OH+])c1nc(O)cs1 | O | 9.015 |
| NC(=O)c1nc([OH2+])cs1 | O | 7.318 |

**NCCOc1cccc(C=O)c1**

| ion formed | atom | proton affinity (eV) |
| --- | --- | --- |
| [NH3+]CCOc1cccc(C=O)c1 | N | 9.472 |
| NCCOc1cccc(C=[OH+])c1 | O | 8.824 |

**O=C(O)CC(=O)C(=O)CF**

| ion formed | atom | proton affinity (eV) |
| --- | --- | --- |
| O=C(CF)C(=O)CC(O)=[OH+] | O | 8.356 |

**O=[N+]([O-])CNS(=O)(=O)CC(F)(F)F**

| ion formed | atom | proton affinity (eV) |
| --- | --- | --- |
| O=[N+]([O-])CNS(=O)(=[OH+])CC(F)(F)F | O | 7.811 |

**CS(=O)(=O)Cc1ccccc1**

| ion formed | atom | proton affinity (eV) |
| --- | --- | --- |
| CS(=O)(=[OH+])Cc1ccccc1 | O | 8.585 |

**O=CC(Br)C=Cc1cccs1**

| ion formed | atom | proton affinity (eV) |
| --- | --- | --- |
| [OH+]=CC(Br)C=Cc1cccs1 | O | 8.368 |

**O=CC=CC(O)c1cccs1**

| ion formed | atom | proton affinity (eV) |
| --- | --- | --- |
| OC(C=CC=[OH+])c1cccs1 | O | 8.768 |